Tautomeric equilibria, computed (isolated molecules, 298.15 K, ±0.02 eV)

tautomer A,tautomer B,ΔH (A to B) (eV),ΔG (A to B) (eV)
C=C(O)Oc1cccc(C(O)=NCCC)c1,CCCNC(=O)c1cccc(OC(C)=O)c1,-1.661,-1.693
C=C(O)Oc1cccc(C(=O)NCCC)c1,CCCNC(=O)c1cccc(OC(C)=O)c1,-1.091,-1.117
CCCN=C(O)c1cccc(OC(C)=O)c1,CCCNC(=O)c1cccc(OC(C)=O)c1,-0.612,-0.621
C=CC1=C(O)OC(F)C1,C=CC1CC(F)OC1=O,-0.741,-0.724
CN(CC(F)(F)F)C(=O)C=[N+]([O-])O,CN(CC(F)(F)F)C(=O)C[N+](=O)[O-],-0.180,-0.215
CN(CC(F)(F)F)C(O)=C[N+](=O)[O-],CN(CC(F)(F)F)C(=O)C[N+](=O)[O-],-0.242,-0.283
CN(CC(F)(F)F)C(O)=C=[N+]([O-])O,CN(CC(F)(F)F)C(=O)C[N+](=O)[O-],-2.220,-2.211
CC(O)=NC1COC(O)C1,CC(=O)NC1COC(O)C1,-0.596,-0.613
C=C(O)NC1COC(O)C1,CC(=O)NC1COC(O)C1,-1.084,-1.125
NC(Br)=C(O)OCCO,NC(Br)C(=O)OCCO,-1.281,-1.261
N=C(Br)C(O)OCCO,NC(Br)C(=O)OCCO,-0.921,-0.908
CC(C)OC(O)=Cc1ccccc1,CC(C)OC(=O)Cc1ccccc1,-0.984,-0.987
COC(O)=NC(N)=O,COC(=O)NC(N)=O,-0.494,-0.522
COC(=O)NC(=N)O,COC(=O)NC(N)=O,-0.659,-0.687
COC(O)=NC(=N)O,COC(=O)NC(N)=O,-1.068,-1.125
COC(=O)N=C(N)O,COC(=O)NC(N)=O,-0.466,-0.488
NC1=NN=C(CO)C1,Nc1cc(CO)n[nH]1,-0.515,-0.529
N=C1CC(CO)=NN1,Nc1cc(CO)n[nH]1,-0.524,-0.536
Nc1cc(CO)[nH]n1,Nc1cc(CO)n[nH]1,0.072,0.058
N=c1cc(CO)[nH][nH]1,Nc1cc(CO)n[nH]1,-0.828,-0.863
COC(=O)c1coc(=N)[nH]1,COC(=O)c1coc(N)n1,-0.323,-0.313
CC=C1C=C(CN)CC(N)=N1,CCc1cc(CN)cc(N)n1,-0.851,-0.838
CCc1cc(CN)cc(=N)[nH]1,CCc1cc(CN)cc(N)n1,-0.562,-0.567
CC=C1C=C(CN)C=C(N)N1,CCc1cc(CN)cc(N)n1,-1.089,-1.075
CSc1cccc(C(O)=NCCN)c1,CSc1cccc(C(=O)NCCN)c1,-0.459,-0.498